Bond dissociation enthalpies (computed, gas phase, 298.15 K, ±2 kJ/mol)

CC(=O)NC1CCCC(OS(C)(=O)=O)C1

bond: radicals formed | bond dissociation enthalpy (kJ/mol)
C-S: CC(=O)NC1CCCC(O[S](=O)=O)C1 + [CH3] | 335
O-S: CC(=O)NC1CCCC([O])C1 + C[S](=O)=O | 355
C-C: [CH3] + CS(=O)(=O)OC1CCCC(N[C]=O)C1 | 375
C-O: CC(=O)NC1C[CH]CCC1 + CS([O])(=O)=O | 386
C-H: CC(=O)N[C]1CCCC(OS(C)(=O)=O)C1 + [H] | 400
C-N: CC([NH])=O + CS(=O)(=O)OC1C[CH]CCC1 | 412
C-N: C[C]=O + CS(=O)(=O)OC1CCCC([NH])C1 | 415
C-H: CC(=O)NC1C[CH]CC(OS(C)(=O)=O)C1 + [H] | 417
C-H: CC(=O)NC1[CH]CCC(OS(C)(=O)=O)C1 + [H] | 418
C-H: CC(=O)NC1CCC[C](OS(C)(=O)=O)C1 + [H] | 419
C-H: CC(=O)NC1CC[CH]C(OS(C)(=O)=O)C1 + [H] | 421
C-H: CC(=O)NC1[CH]C(OS(C)(=O)=O)CCC1 + [H] | 421
C-H: [CH2]C(=O)NC1CCCC(OS(C)(=O)=O)C1 + [H] | 422
C-H: [CH2]S(=O)(=O)OC1CCCC(NC(C)=O)C1 + [H] | 436
N-H: CC(=O)[N]C1CCCC(OS(C)(=O)=O)C1 + [H] | 453

CC(=O)NC1CCCC([N+](=O)[O-])C1

C-N: CC(=O)NC1C[CH]CCC1 + O=[N+][O-] | 261
C-C: [CH3] + O=[C]NC1CCCC([N+](=O)[O-])C1 | 371
C-H: CC(=O)NC1CCC[C]([N+](=O)[O-])C1 + [H] | 390
C-H: CC(=O)N[C]1CCCC([N+](=O)[O-])C1 + [H] | 398
C-N: CC([NH])=O + O=[N+]([O-])C1C[CH]CCC1 | 401
C-N: C[C]=O + [NH]C1CCCC([N+](=O)[O-])C1 | 406
C-H: [CH2]C(=O)NC1CCCC([N+](=O)[O-])C1 + [H] | 412
C-H: CC(=O)NC1C[CH]CC([N+](=O)[O-])C1 + [H] | 415
C-H: CC(=O)NC1[CH]CCC([N+](=O)[O-])C1 + [H] | 418
C-H: CC(=O)NC1[CH]C([N+](=O)[O-])CCC1 + [H] | 422
C-H: CC(=O)NC1CC[CH]C([N+](=O)[O-])C1 + [H] | 423
N-H: CC(=O)[N]C1CCCC([N+](=O)[O-])C1 + [H] | 451